## Reaction enthalpies from bond strengths, calculated (gas phase, 298.15 K, bond dissociation enthalpies in kJ/mol, ±2 kJ/mol)

C=NC(=O)CC(C)=O + N → CC(N)=O + C=NC(C)=O; broken C-C in C=NC(=O)CC(C)=O 325, N-H in N 449; formed C-N in CC(N)=O 410, C-H in C=NC(C)=O 405; ΔH 774 - 815 = -41 kJ/mol

C#CNC(=S)NS(C)=O + CCl → C#CC + CS(=O)NC(=S)NCl; broken C-N in C#CNC(=S)NS(C)=O 467, C-Cl in CCl 350; formed C-C in C#CC 528, N-Cl in CS(=O)NC(=S)NCl 209; ΔH 817 - 737 = 80 kJ/mol

CN(C)CNCCO + CCl → C + CN(CCl)CNCCO; broken H-C in CN(C)CNCCO 397, C-Cl in CCl 350; formed H-C in C 438, C-Cl in CN(CCl)CNCCO 341; ΔH 747 - 779 = -32 kJ/mol